Calculated positions (Å), molecules relaxed and distorted. Atoms in the order of the SMILES, hydrogens last

# O=[N+]([O-])c1ccc(CC#CO)cc1

62.4 kcal/mol higher:
20
positions
O -2.013 -1.092 3.648
N -1.410 -0.169 3.398
O -0.991 0.741 4.134
C -0.907 0.002 1.902
C -0.227 1.221 1.526
C 0.032 1.201 0.194
C -0.274 0.365 -0.754
C 0.140 0.514 -2.178
C 1.379 -0.096 -2.424
C 2.506 -0.667 -2.573
O 3.573 -1.243 -2.886
C -1.066 -0.721 -0.218
C -1.447 -0.944 0.982
H -0.035 1.897 2.294
H 0.672 2.189 -0.157
H -0.643 0.027 -2.775
H 0.114 1.602 -2.411
H 3.977 -1.621 -2.175
H -1.355 -1.536 -1.020
H -1.915 -1.771 1.436

Relaxed:
20
positions
O -2.030 -1.077 3.663
N -1.369 -0.096 3.354
O -0.994 0.766 4.135
C -0.998 0.056 1.943
C -0.262 1.167 1.562
C 0.082 1.304 0.224
C -0.306 0.349 -0.714
C 0.094 0.497 -2.164
C 1.384 -0.143 -2.434
C 2.447 -0.674 -2.616
O 3.606 -1.224 -2.908
C -1.044 -0.757 -0.296
C -1.399 -0.912 1.036
H 0.026 1.898 2.301
H 0.657 2.163 -0.095
H -0.676 0.058 -2.799
H 0.151 1.557 -2.418
H 3.950 -1.671 -2.130
H -1.345 -1.502 -1.020
H -1.973 -1.758 1.377

# C=C(C)[C@H]1C(=O)N[C@@H]1O

9.2 kcal/mol higher:
18
positions
C 1.007 1.587 -0.778
C 0.855 0.310 -0.658
C 1.875 -0.719 -1.099
C -0.390 -0.322 -0.163
C -0.287 -1.122 1.158
O 0.426 -1.995 1.612
N -1.331 -0.435 1.752
C -1.412 0.572 0.631
O -2.731 0.689 0.111
H 0.279 2.292 -0.548
H 1.993 1.960 -1.168
H 2.793 -0.242 -1.399
H 1.513 -1.386 -1.886
H 2.127 -1.381 -0.228
H -0.891 -0.877 -0.907
H -1.602 -0.332 2.713
H -1.058 1.538 0.926
H -3.112 -0.124 -0.067

Relaxed:
18
positions
C 1.047 1.589 -0.797
C 0.853 0.275 -0.669
C 1.887 -0.737 -1.064
C -0.418 -0.313 -0.138
C -0.303 -1.122 1.173
O 0.410 -1.992 1.592
N -1.334 -0.410 1.737
C -1.444 0.551 0.644
O -2.721 0.720 0.121
H 0.292 2.315 -0.531
H 1.978 1.967 -1.194
H 2.795 -0.250 -1.410
H 1.509 -1.376 -1.865
H 2.123 -1.388 -0.223
H -0.916 -0.903 -0.911
H -1.589 -0.323 2.708
H -1.089 1.544 0.902
H -3.081 -0.149 -0.077

# CC(=O)N[C@H](C=O)Cc1ccccc1

Relaxed:
27
positions
C 0.357 -0.106 -3.406
C 0.873 -0.802 -2.174
O 2.063 -1.006 -1.989
N -0.066 -1.183 -1.275
C 0.281 -1.851 -0.054
C -0.981 -2.373 0.583
O -2.086 -2.205 0.126
C 1.053 -0.965 0.950
C 0.365 0.341 1.223
C 0.665 1.462 0.449
C 0.001 2.665 0.657
C -0.975 2.764 1.643
C -1.276 1.654 2.425
C -0.610 0.452 2.215
H 0.813 0.881 -3.462
H -0.726 -0.004 -3.416
H 0.676 -0.668 -4.280
H -1.045 -1.022 -1.441
H 0.918 -2.715 -0.273
H -0.832 -2.925 1.525
H 2.040 -0.794 0.527
H 1.181 -1.534 1.874
H 1.431 1.387 -0.313
H 0.247 3.526 0.050
H -1.492 3.699 1.804
H -2.027 1.725 3.199
H -0.846 -0.405 2.833

100.9 kcal/mol higher:
27
positions
C 0.450 -0.172 -3.418
C 0.853 -0.834 -2.307
O 2.054 -0.902 -2.015
N -0.099 -1.157 -1.191
C 0.298 -1.792 -0.078
C -1.019 -2.322 0.531
O -2.055 -2.310 0.025
C 1.043 -0.920 0.908
C 0.415 0.327 1.153
C 0.684 1.479 0.408
C 0.040 2.668 0.578
C -0.840 2.853 1.668
C -1.268 1.725 2.513
C -0.469 0.439 2.216
H 0.874 0.867 -3.568
H -0.885 -0.084 -3.501
H 0.697 -0.753 -4.293
H -1.037 -1.011 -1.438
H 0.933 -2.836 -0.398
H -0.829 -2.968 1.562
H 2.054 -0.745 0.688
H 1.171 -1.464 1.887
H 1.311 1.398 -0.351
H 0.210 3.639 0.072
H -1.489 3.707 1.771
H -1.981 1.562 3.159
H -0.936 -0.460 2.707

# C=COC/C=C/C(N)=O

Relaxed:
18
positions
C -1.628 0.689 3.142
C -1.939 0.553 1.853
O -1.106 0.274 0.823
C 0.256 0.111 1.160
C 1.049 -0.176 -0.064
C 0.552 -0.265 -1.296
C 1.461 -0.556 -2.437
N 0.839 -0.613 -3.646
O 2.660 -0.726 -2.315
H -0.627 0.585 3.531
H -2.421 0.914 3.836
H -2.952 0.663 1.495
H 0.367 -0.708 1.878
H 0.631 1.019 1.643
H 2.115 -0.322 0.069
H -0.504 -0.126 -1.478
H -0.150 -0.492 -3.736
H 1.390 -0.820 -4.457

70.9 kcal/mol higher:
18
positions
C -1.549 0.653 3.114
C -1.947 0.640 1.848
O -1.058 0.204 0.966
C 0.228 0.037 1.277
C 0.965 -0.139 -0.100
C 0.434 -0.243 -1.255
C 1.409 -0.574 -2.417
N 0.786 -0.700 -3.703
O 2.717 -0.623 -2.341
H -0.574 0.595 3.570
H -2.400 0.974 3.823
H -2.945 0.613 1.466
H 0.332 -0.704 1.924
H 0.566 0.960 1.599
H 2.074 -0.300 0.064
H -0.435 -0.022 -1.349
H -0.274 -0.512 -3.799
H 1.564 -0.762 -4.455